## Computed bonds broken and formed (gas phase, 298.15 K, bond dissociation enthalpies in kcal/mol, from a machine-learned potential, ±0.5 kcal/mol)

COC(=O)CNCCl + water (O) → O=C(O)CNCCl + methanol (CO)
Broken: C-O in COC(=O)CNCCl 101.6, O-H in water (O) 118.6
Formed: C-O in O=C(O)CNCCl 110.4, O-H in methanol (CO) 104.7
ΔH = 220.2 - 215.1 = 5.1 kcal/mol